## Acidities (calculated, isolated molecules, 298.15 K, from a machine-learned potential, ±0.02 eV)

### O=C(S)C1CCCN1

ion formed: atom, deprotonation enthalpy (eV)
- O=C([S-])C1CCCN1: S, 14.380
- O=C(S)[C-]1CCCN1: C, 15.622

### Nc1nc(C(=O)O)c[nH]1

- Nc1nc(C(=O)O)c[n-]1: N, 14.340
- [NH-]c1nc(C(=O)O)c[nH]1: N, 15.000
- Nc1nc(C(=O)[O-])c[nH]1: O, 15.178

### CC(C)(C)C(CO)CO

- CC(C)(C)C(C[O-])CO: O, 15.541

### COC(=O)C1OC1C1CO1

- COC(=O)[C-]1OC1C1CO1: C, 16.264

### Nc1cc(Cl)cc(C2CC2)c1

- [NH-]c1cc(Cl)cc(C2CC2)c1: N, 15.593

### N#CCCC(F)c1ccc(N)cc1

- N#CCCC(F)c1ccc([NH-])cc1: N, 15.403
- N#C[CH-]CC(F)c1ccc(N)cc1: C, 15.936

### CS(=O)(=O)C1COOO1

- [CH2-]S(=O)(=O)C1COOO1: C, 15.420

### NC(=O)c1cc(N)cc(O)n1

- NC(=O)c1cc(N)cc([O-])n1: O, 14.811
- [NH-]c1cc(O)nc(C(N)=O)c1: N, 15.214
- [NH-]C(=O)c1cc(N)cc(O)n1: N, 15.683

### CCCCC(C)CN

- CCCCC(C)C[NH-]: N, 17.094

### OCCOc1nnsn1

- [O-]CCOc1nnsn1: O, 15.882

### CS(=O)(=O)C1CCCCC1c1ccccc1

- [CH2-]S(=O)(=O)C1CCCCC1c1ccccc1: C, 15.956
- CS(=O)(=O)[C-]1CCCCC1c1ccccc1: C, 15.980

### OCc1ccc2ccc(-c3ccccc3)cc2n1

- [O-]Cc1ccc2ccc(-c3ccccc3)cc2n1: O, 15.926